**Computed tautomers (gas phase, 298.15 K, ±4 kJ/mol)**

tautomer A: tautomer B; ΔH (A to B) (kJ/mol); ΔG (A to B) (kJ/mol)
- CSc1cc(C(=O)O[Si](C)(CC(=O)O)C[Si](C)(C)C)cnn1: CSc1cc(C(=O)O[Si](C)(C=C(O)O)C[Si](C)(C)C)cnn1; 72; 75